Relaxed molecules, computed positions (Å). Atoms in no particular order

atom x y z
O1 -1.716 0.648 -2.732
C2 -1.172 -0.663 -0.856
H3 -0.651 1.856 1.329
O4 -0.075 -0.757 -2.912
N5 -0.988 -0.228 -2.295
H6 2.446 1.825 0.733
H7 3.796 -0.247 0.314
H8 2.082 -1.959 -0.312
C9 -1.050 1.093 0.675
H10 1.498 0.946 1.950
H11 -2.885 1.759 -0.209
H12 1.241 -1.672 1.232
H13 3.398 -0.667 1.990
H14 1.552 0.331 -1.044
H15 -3.114 0.919 1.318
C16 -2.519 0.933 0.405
C17 1.185 0.109 -0.039
H18 -2.837 -1.208 0.343
C19 1.838 -1.214 0.442
H20 -3.314 -0.410 -1.156
C21 -2.587 -0.406 -0.350
C22 -0.293 0.228 -0.006
C23 2.986 -0.363 1.031
C24 2.038 0.856 1.008
H25 -0.863 -1.705 -0.859

Bonds of each atom but hydrogen, with their lengths:
O1: N5 1.220
C2: N5 1.515, C21 1.525, C22 1.513, H25 1.087
O4: N5 1.222
N5: O1 1.220, C2 1.515, O4 1.222
C9: H3 1.081, C16 1.502, C22 1.336
C16: C9 1.502, H11 1.092, H15 1.090, C21 1.539
C17: H14 1.093, C19 1.552, C22 1.483, C24 1.543
C19: H8 1.088, H12 1.091, C17 1.552, C23 1.546
C21: C2 1.525, C16 1.539, H18 1.089, H20 1.085
C22: C2 1.513, C9 1.336, C17 1.483
C23: H7 1.088, H13 1.087, C19 1.546, C24 1.544
C24: H6 1.087, H10 1.090, C17 1.543, C23 1.544

Double bonds: O1=N5, C9=C22

SMILES: O=[N+]([O-])[C@@H]1CCC=C1C1CCC1

Atoms in the order of the SMILES: O1, N5, O4, C2, C21, C16, C9, C22, C17, C24, C23, C19

atom x y z
O1 -1.978 -2.280 3.136
C2 -0.748 2.408 -1.690
H3 0.460 -2.066 2.653
O4 -2.218 -1.707 0.981
H5 -1.328 3.193 -1.216
C6 0.698 0.092 0.172
C7 -0.101 -1.326 2.084
O8 0.586 2.547 -1.237
H9 -0.799 2.524 -2.775
H10 1.260 -2.007 -0.719
H11 -1.167 1.436 -1.416
O12 0.878 -2.260 0.161
C13 1.426 1.563 -1.780
C14 0.524 -1.126 0.744
C15 1.267 0.190 -1.149
H16 0.388 0.987 0.686
H17 1.283 1.452 -2.859
H18 -0.101 -0.396 2.651
O19 1.657 -0.798 -1.784
H20 2.453 1.883 -1.605
H21 -2.902 -2.524 2.995
C22 -1.535 -1.787 1.963

Bonds of each atom but hydrogen, with their lengths:
O1: H21 0.966, C22 1.347
C2: H5 1.085, O8 1.416, H9 1.092, H11 1.093
O4: C22 1.199
C6: C14 1.357, C15 1.442, H16 1.078
C7: H3 1.089, C14 1.492, H18 1.089, C22 1.511
O8: C2 1.416, C13 1.403
O12: H10 0.992, C14 1.323
C13: O8 1.403, C15 1.519, H17 1.094, H20 1.090
C14: C6 1.357, C7 1.492, O12 1.323
C15: C6 1.442, C13 1.519, O19 1.238
O19: C15 1.238
C22: O1 1.347, O4 1.199, C7 1.511

Double bonds: O4=C22, C6=C14, C15=O19

SMILES: COCC(=O)/C=C(\O)CC(=O)O

Atoms in the order of the SMILES: C2, O8, C13, C15, O19, C6, C14, O12, C7, C22, O4, O1

atom x y z
H1 0.398 1.850 -1.933
H2 -3.909 1.467 -0.977
H3 -0.523 -0.351 -0.877
H4 -0.372 3.106 0.782
C5 -2.918 1.709 -0.684
C6 0.893 -3.672 0.890
C7 0.591 1.206 0.175
C8 0.666 2.203 -0.949
C9 0.221 -0.187 -0.104
H10 1.481 -1.080 1.319
H11 1.442 2.952 -0.917
H12 1.296 1.344 0.984
C13 -1.795 1.989 -0.345
C14 0.744 -1.241 0.539
C15 0.377 -2.615 0.252
H16 0.592 -4.680 0.646
H17 1.628 -3.546 1.674
C18 -0.452 2.313 0.053
H19 -0.360 -2.768 -0.529

Bonds of each atom but hydrogen, with their lengths:
C5: H2 1.061, C13 1.206
C6: C15 1.338, H16 1.080, H17 1.082
C7: C8 1.504, C9 1.468, H12 1.082, C18 1.526
C8: H1 1.079, C7 1.504, H11 1.079, C18 1.505
C9: H3 1.085, C7 1.468, C14 1.341
C13: C5 1.206, C18 1.438
C14: C9 1.341, H10 1.085, C15 1.451
C15: C6 1.338, C14 1.451, H19 1.085
C18: H4 1.080, C7 1.526, C8 1.505, C13 1.438

Double bonds: C6=C15, C9=C14
Triple bond: C5#C13

SMILES: C#C[C@@H]1C[C@@H]1/C=C/C=C

Atoms in the order of the SMILES: C5, C13, C18, C8, C7, C9, C14, C15, C6

atom x y z
C1 0.101 3.588 1.170
H2 -1.746 -2.167 0.172
C3 -1.013 1.759 -1.049
H4 0.453 3.633 2.202
O5 2.408 -0.912 0.298
H6 2.056 -2.743 -2.457
H7 1.791 -0.990 -2.414
O8 -0.658 -1.716 -2.173
N9 1.275 -0.105 -0.008
H10 1.699 0.727 1.804
C11 1.045 0.729 0.930
H12 -2.643 1.909 1.843
H13 -1.240 0.732 -1.339
O14 3.571 -2.604 -0.488
H15 -1.406 1.276 2.928
C16 -1.236 -3.108 -0.021
H17 -0.729 4.289 1.072
C18 0.261 -2.118 -1.510
Si19 -0.448 1.866 0.714
C20 -1.761 1.269 1.897
O21 0.120 -2.862 -0.405
C22 2.639 -1.872 -0.646
H23 -1.761 -3.644 -0.807
H24 -1.180 -3.706 0.880
C25 1.717 -1.911 -1.842
H26 -1.909 2.365 -1.197
H27 0.907 3.931 0.522
H28 -2.072 0.252 1.653
H29 -0.243 2.128 -1.727

Bonds of each atom but hydrogen, with their lengths:
C1: H4 1.091, H17 1.091, Si19 1.864, H27 1.090
C3: H13 1.091, Si19 1.854, H26 1.092, H29 1.090
O5: N9 1.424, C22 1.366
O8: C18 1.202
N9: O5 1.424, C11 1.276
C11: N9 1.276, H10 1.092, Si19 1.889
O14: C22 1.196
C16: H2 1.088, O21 1.431, H23 1.087, H24 1.083
C18: O8 1.202, O21 1.340, C25 1.508
Si19: C1 1.864, C3 1.854, C11 1.889, C20 1.865
C20: H12 1.091, H15 1.090, Si19 1.865, H28 1.091
O21: C16 1.431, C18 1.340
C22: O5 1.366, O14 1.196, C25 1.511
C25: H6 1.089, H7 1.087, C18 1.508, C22 1.511

Double bonds: O8=C18, N9=C11, O14=C22

SMILES: COC(=O)CC(=O)O/N=C/[Si](C)(C)C

Atoms in the order of the SMILES: C16, O21, C18, O8, C25, C22, O14, O5, N9, C11, Si19, C1, C3, C20